Calculated vibrations of C=C(C)C/C(=N/O)C(F)F, C6H9F2NO (isolated molecules, harmonic)

Frequencies (harmonic, cm-1): 45, 49, 61, 106, 178, 213, 262, 276, 301, 394, 406, 425, 480, 495, 580, 626, 678, 722, 840, 880, 922, 937, 982, 1005, 1049, 1073, 1105, 1145, 1200, 1292, 1324, 1329, 1383, 1401, 1419, 1423, 1453, 1473, 1491, 1500, 1702, 1716, 3032, 3056, 3094, 3114, 3132, 3146, 3152, 3236, 3848
Zero-point energy: 93.1 kcal/mol
Entropy at 298.15 K (vibrations below 60 cm^-1 counted as 60): 432.1 J/(mol K)
Rotational constants (GHz): 1.714, 1.050, 0.848